# Geometry (computed, gas phase, Å, at the energy minimum)

23
C8H9ClN3PS
C -0.30 0.12 -2.07
H -0.66 2.12 -1.93
H -1.21 -0.58 4.09
C -0.23 -1.46 0.98
C -0.83 -1.59 2.23
H -2.00 1.22 -2.16
H 0.89 1.68 1.39
C 0.40 -0.27 0.62
N -2.04 -3.75 2.99
H -0.90 -0.78 -1.96
H 2.69 1.66 -0.28
C 1.84 1.60 -0.95
H 1.09 2.33 -0.64
C -0.75 -0.51 3.11
C 0.40 0.73 1.60
Cl -0.30 -2.79 -0.12
H 2.18 1.85 -1.96
S 0.24 0.25 -3.83
P 1.22 -0.12 -1.01
H 1.02 -0.83 -3.85
C -1.49 -2.79 2.64
N -1.11 1.25 -1.69
N -0.15 0.64 2.81

Structure: C[P@@](c1cncc(C#N)c1Cl)[C@@H](N)S